Computed enthalpies of isomers (gas phase, 298.15 K)

C8H14O (±0.4 kcal/mol)

isomer: ΔH relative to the lowest isomer listed (kcal/mol)
C=CCC(=O)CC(C)C: 1.8
C=CC(=O)CC(C)(C)C: 0.0
COCC#CC(C)(C)C: 38.2
COCCC#CC(C)C: 37.9
CC(C)C(=O)CC1CC1: 9.0
CC(C)(C)CC#CCO: 27.2

C10H14S (±0.5 kcal/mol)

C=CC[C@H]1C=C[C@@H](SC)C=C1: 37.4
C#C[C@@H]1C[C@@H](S)CC[C@@H]1C=C: 50.3
C=C[C@@H](CC)S/C=C\C#CC: 64.0
(2-thienyl)cyclohexane, c1csc(C2CCCCC2)c1: 0.0
CS[C@H]1C=C[C@H](C2CC2)C=C1: 43.1
S[C@H]1C=C[C@H](C2CCC2)C=C1: 40.4
C=C(C)[C@H]1C=C[C@H](SC)C=C1: 34.2
CC(C)[C@@H]1C[C@H]1c1cccs1: 22.6

C11H13NO4 (±0.3 kcal/mol)

O=[N+]([O-])c1ccc(/C=C(/O)CCCO)cc1: 2.6
O=[N+]([O-])c1ccc(/C=C(\O)CCCO)cc1: 0.0

C6H7NOS (±0.19 kcal/mol)

C=C[C@@H](SC#N)[C@@H]1CO1: 0.0
C=C[C@@H](SC#N)[C@H]1CO1: 0.4